# Reaction enthalpies from bond strengths, computed (gas phase, 298.15 K, bond dissociation enthalpies in kJ/mol, ±3 kJ/mol)

CC(=O)NC1CCN(c2ccccc2)CC1 + [H][H] → O=CNC1CCN(c2ccccc2)CC1 + C; broken C-C in CC(=O)NC1CCN(c2ccccc2)CC1 369, H-H in [H][H] 435; formed C-H in O=CNC1CCN(c2ccccc2)CC1 389, C-H in C 438; ΔH 804 - 827 = -23 kJ/mol